Computed enthalpies of isomers (isolated molecules, 298.15 K)

C14H9F3S (±0.03 eV)

| isomer | ΔH relative to the lowest isomer listed (eV) |
| --- | --- |
| CC#Cc1ccc(-c2ccc(C(F)(F)F)cc2)s1 | 0.000 |
| FC(F)(F)c1ccc(C=C=Cc2cccs2)cc1 | 0.086 |

C17H20N2O4S (±0.015 eV)

| isomer | ΔH relative to the lowest isomer listed (eV) |
| --- | --- |
| COCSc1oc(N[C@H](C)O)cc1/C=C\c1ccccc1/C=N/O | 0.000 |
| COCSc1oc(N[C@H](C)O)cc1/C=C/c1ccccc1/C=N/O | 0.022 |
| COCSc1oc(N[C@H](C)O)cc1/C=C/c1ccccc1/C=N\O | 0.038 |
| COCSc1oc(N[C@H](C)O)cc1/C=C\c1ccccc1/C=N\O | 0.144 |

C7H11FO (±0.008 eV)

| isomer | ΔH relative to the lowest isomer listed (eV) |
| --- | --- |
| C=CCCO/C=C/CF | 0.000 |
| C=CCCO/C=C\CF | 0.067 |